Calculated conformers of CCCCc1cccc(F)c1 (gas phase, atoms numbered as in the SMILES, hydrogens last, ±0.4 kJ/mol)

conformer	shape	relative energy (kJ/mol)
1	C1-C2-C3-C4 180°; C2-C3-C4-C5 180°; C3-C4-C5-C6 89°	0.00
2	C1-C2-C3-C4 179°; C2-C3-C4-C5 64°; C3-C4-C5-C6 73°	0.10
3	C1-C2-C3-C4 64°; C2-C3-C4-C5 61°; C3-C4-C5-C6 71°	1.60
4	C1-C2-C3-C4 63°; C2-C3-C4-C5 177°; C3-C4-C5-C6 87°	2.35
5	C1-C2-C3-C4 74°; C2-C3-C4-C5 -71°; C3-C4-C5-C6 121°	7.55